Calculated isomers (isolated molecules, 298.15 K):

C5H11BrO2S (±0.4 kcal/mol)

{"isomer": "C[S@@](=O)CC[C@H](Br)CO", "delta_h_relative_to_the_lowest_isomer_listed_kcal_per_mol": 12.5}
{"isomer": "C[C@@H](CBr)CS(C)(=O)=O", "delta_h_relative_to_the_lowest_isomer_listed_kcal_per_mol": 0.0}

C8H16OSi (±0.5 kcal/mol)

{"isomer": "C[Si](C)(C)C/C=C/[C@@H]1CO1", "delta_h_relative_to_the_lowest_isomer_listed_kcal_per_mol": 32.0}
{"isomer": "CC(C)(C)CC(=O)/C=C\\[SiH3]", "delta_h_relative_to_the_lowest_isomer_listed_kcal_per_mol": 31.6}
{"isomer": "C=COC/C=C/[Si](C)(C)C", "delta_h_relative_to_the_lowest_isomer_listed_kcal_per_mol": 29.2}
{"isomer": "C=CCO/C=C/[Si](C)(C)C", "delta_h_relative_to_the_lowest_isomer_listed_kcal_per_mol": 27.5}
{"isomer": "CO/C=C/C=C/[Si](C)(C)C", "delta_h_relative_to_the_lowest_isomer_listed_kcal_per_mol": 24.8}
{"isomer": "C=C[C@@H](O)/C=C/[Si](C)(C)C", "delta_h_relative_to_the_lowest_isomer_listed_kcal_per_mol": 23.4}
{"isomer": "C/C=C/[C@@H](C=O)[Si](C)(C)C", "delta_h_relative_to_the_lowest_isomer_listed_kcal_per_mol": 7.7}
{"isomer": "C/C=C/C(=O)C[Si](C)(C)C", "delta_h_relative_to_the_lowest_isomer_listed_kcal_per_mol": 0.0}

C12H17N5OS (±0.3 kcal/mol)

{"isomer": "ON[C@@H]1C[C@@H](CSc2nc3ccncc3[nH]2)CCN1", "delta_h_relative_to_the_lowest_isomer_listed_kcal_per_mol": 0.2}
{"isomer": "ON[C@@H]1C[C@H](CSc2nc3ccncc3[nH]2)CCN1", "delta_h_relative_to_the_lowest_isomer_listed_kcal_per_mol": 0.0}

C8H11F3O3 (±0.2 kcal/mol)

{"isomer": "COC[C@@H]1CC[C@H](OC(F)(F)F)C1=O", "delta_h_relative_to_the_lowest_isomer_listed_kcal_per_mol": 0.6}
{"isomer": "COC[C@@H]1CC[C@@H](OC(F)(F)F)C1=O", "delta_h_relative_to_the_lowest_isomer_listed_kcal_per_mol": 0.0}

C21H33NO2 (±0.3 kcal/mol)

{"isomer": "CC[C@@](CN)([C@@H](C)C(=O)O)[C@H]1CCC[C@H]1CCCc1ccccc1", "delta_h_relative_to_the_lowest_isomer_listed_kcal_per_mol": 5.5}
{"isomer": "CC[C@@](CN)([C@@H]1CCC[C@@H]1CCCc1ccccc1)[C@@H](C)C(=O)O", "delta_h_relative_to_the_lowest_isomer_listed_kcal_per_mol": 3.2}
{"isomer": "CC[C@@](CN)([C@@H](C)C(=O)O)[C@H]1CCC[C@@H]1CCCc1ccccc1", "delta_h_relative_to_the_lowest_isomer_listed_kcal_per_mol": 0.4}
{"isomer": "CC[C@@](CN)([C@@H]1CCC[C@H]1CCCc1ccccc1)[C@@H](C)C(=O)O", "delta_h_relative_to_the_lowest_isomer_listed_kcal_per_mol": 0.0}

C4H6BrNO (±0.17 kcal/mol)

{"isomer": "NC(=O)/C=C\\CBr", "delta_h_relative_to_the_lowest_isomer_listed_kcal_per_mol": 0.9}
{"isomer": "NC(=O)/C=C/CBr", "delta_h_relative_to_the_lowest_isomer_listed_kcal_per_mol": 0.0}

C16H27NO3 (±0.3 kcal/mol)

{"isomer": "O=C(O[C@@H]1CCCCCOC1)[C@@H]1CCC[C@H]2CCN[C@@H]21", "delta_h_relative_to_the_lowest_isomer_listed_kcal_per_mol": 2.3}
{"isomer": "O=C(O[C@@H]1CCCCCOC1)[C@@H]1CCC[C@@H]2CCN[C@@H]21", "delta_h_relative_to_the_lowest_isomer_listed_kcal_per_mol": 1.2}
{"isomer": "O=C(O[C@@H]1CCCCCOC1)[C@@H]1CCC[C@H]2CCN[C@H]21", "delta_h_relative_to_the_lowest_isomer_listed_kcal_per_mol": 0.6}
{"isomer": "O=C(O[C@@H]1CCCCCOC1)[C@@H]1CCC[C@@H]2CCN[C@H]21", "delta_h_relative_to_the_lowest_isomer_listed_kcal_per_mol": 0.0}

C14H20Si (±0.2 kcal/mol)

{"isomer": "C=C(C)c1cccc(/C=C\\[Si](C)(C)C)c1", "delta_h_relative_to_the_lowest_isomer_listed_kcal_per_mol": 2.5}
{"isomer": "C=C(C)c1cccc(/C=C/[Si](C)(C)C)c1", "delta_h_relative_to_the_lowest_isomer_listed_kcal_per_mol": 0.0}